**Conformers (computed, gas phase, atoms numbered as in the SMILES, hydrogens last, from a machine-learned potential, ±0.004 eV)**

c1nocc1CCC[C@@]12CCCC[C@H]1CO[C@@H]1OCCCC[C@@H]12:

conformer: shape, energy above the lowest (eV)
1: C4-C5-C6-C7 94°; C5-C6-C7-C8 -70°; C6-C7-C8-C9 138°; C7-C8-C9-C10 55°, 0.000
2: C4-C5-C6-C7 92°; C5-C6-C7-C8 61°; C6-C7-C8-C9 172°; C7-C8-C9-C10 48°, 0.039
3: C4-C5-C6-C7 110°; C5-C6-C7-C8 175°; C6-C7-C8-C9 64°; C7-C8-C9-C10 40°, 0.134
4: C4-C5-C6-C7 121°; C5-C6-C7-C8 67°; C6-C7-C8-C9 68°; C7-C8-C9-C10 44°, 0.146
5: C4-C5-C6-C7 -37°; C5-C6-C7-C8 -57°; C6-C7-C8-C9 -62°; C7-C8-C9-C10 84°; C8 on C9 axial; C23 on C9 equatorial; C15 on C14 equatorial; C8 on C9 axial; C10 on C9 equatorial; C13 on C14 equatorial; O18 on C17 equatorial; C22 on C23 axial, 0.157

N#C[C@@H](CB(O)O)c1ccco1:

1: C2-C3-C4-B5 61°; C3-C4-B5-O6 136°; C4-B5-O6-H16 177°; C4-B5-O7-H17 1°; C2-C3-C8-C9 -8°, 0.000
2: C2-C3-C4-B5 -168°; C3-C4-B5-O6 31°; C4-B5-O6-H16 178°; C4-B5-O7-H17 4°; C2-C3-C8-C9 119°, 0.054
3: C2-C3-C4-B5 62°; C3-C4-B5-O6 175°; C4-B5-O6-H16 -1°; C4-B5-O7-H17 -179°; C2-C3-C8-C9 -2°, 0.108
4: C2-C3-C4-B5 180°; C3-C4-B5-O6 105°; C4-B5-O6-H16 2°; C4-B5-O7-H17 1°; C2-C3-C8-C9 105°, 0.192

Fc1cccc(N[C@@H](F)[C@H]2CSCc3nnccc32)c1:

1: C5-C6-N7-C8 177°; C6-N7-C8-F9 71°; N7-C8-C10-C11 -67°, 0.000
2: C5-C6-N7-C8 -3°; C6-N7-C8-F9 72°; N7-C8-C10-C11 -67°, 0.008
3: C5-C6-N7-C8 51°; C6-N7-C8-F9 80°; N7-C8-C10-C11 58°, 0.063
4: C5-C6-N7-C8 46°; C6-N7-C8-F9 79°; N7-C8-C10-C11 58°, 0.064

C#CCC=C=CCF:

1: C2-C3-C4-C5 126°; C5-C6-C7-F8 120°, 0.000
2: C2-C3-C4-C5 -124°; C5-C6-C7-F8 119°, 0.002
3: C2-C3-C4-C5 123°; C5-C6-C7-F8 119°, 0.007